**Reaction energies, calculated (gas phase, 298.15 K, ±0.04 eV)**

reaction: type | ΔH (eV) | Gibbs energy of reaction (eV)
NC(Cc1ccccc1)C(=O)NCS + nitric acid (O[N+](=O)[O-]) → NC(Cc1ccc([N+](=O)[O-])cc1)C(=O)NCS + water (O): nitration of the aromatic ring with nitric acid | -1.292 | -1.225
NC(Cc1ccccc1)C(=O)NCS + chlorine (ClCl) → NC(Cl)(Cc1ccccc1)C(=O)NCS + hydrogen chloride (Cl): chlorination of a saturated carbon | -1.319 | -1.267
NC(Cc1ccccc1)C(=O)NCS + chlorine (ClCl) → NC(Cc1cccc(Cl)c1)C(=O)NCS + hydrogen chloride (Cl): chlorination of the aromatic ring | -1.293 | -1.240
NC(Cc1ccccc1)C(=O)NCS + nitric acid (O[N+](=O)[O-]) → NC(Cc1cccc([N+](=O)[O-])c1)C(=O)NCS + water (O): nitration of the aromatic ring with nitric acid | -1.295 | -1.225
NC(Cc1ccccc1)C(=O)NCS + chlorine (ClCl) → NC(Cc1ccccc1)C(=O)NC(S)Cl + hydrogen chloride (Cl): chlorination of a saturated carbon | -1.154 | -1.128
NC(Cc1ccccc1)C(=O)NCS + methane (C) → ethylbenzene (CCc1ccccc1) + NCC(=O)NCS: exchange of groups with methane | 0.313 | 0.167
NC(Cc1ccccc1)C(=O)NCS + water (O) → NC(Cc1ccccc1)C(=O)O + NCS: hydrolysis of the C(=O)-N bond | 0.335 | 0.274
NC(Cc1ccccc1)C(=O)NCS + chlorine (ClCl) → NC(Cc1ccccc1Cl)C(=O)NCS + hydrogen chloride (Cl): chlorination of the aromatic ring | -1.259 | -1.225